# Calculated tautomeric equilibria (gas phase, 298.15 K, machine-learned potential, ±0.5 kcal/mol)

| tautomer A | tautomer B | ΔH (A to B) (kcal/mol) | ΔG (A to B) (kcal/mol) | B at equilibrium (%) |
| --- | --- | --- | --- | --- |
| CN(C)C=C(O)CC=CC1CC1 | CN(C)CC(=O)C=CCC1CC1 | -6.3 | -6.3 | >99 |
| CN(C)CC(O)=CC=CC1CC1 | CN(C)CC(=O)C=CCC1CC1 | -6.1 | -6.6 | >99 |
| CN(C)C=C(O)C=CCC1CC1 | CN(C)CC(=O)C=CCC1CC1 | -4.3 | -4.4 | >99 |
| CN(C)CC(=O)CC=CC1CC1 | CN(C)CC(=O)C=CCC1CC1 | -0.2 | -0.5 | 71 |
| CN(C)C=C(O)C=CCC=O | CN(C)CC(=O)C=CCC=O | -3.7 | -3.4 | >99 |
| CN(C)CC(O)=CC=CC=O | CN(C)CC(=O)C=CCC=O | 0.7 | -0.1 | 53 |
| CN(C)C=C(O)C=CC=CO | CN(C)CC(=O)C=CCC=O | -6.4 | -6.6 | >99 |
| CN(C)C=C(O)CC=CC=O | CN(C)CC(=O)C=CCC=O | -3.5 | -3.5 | >99 |